Calculated positions (Å), displacements from the relaxed shape (Å), forces (eV/Å, ±0.009) and work on the way back, half of force times distance (eV), a distorted molecule. Atoms in the order of the SMILES, hydrogens last

# N#Cc1ccc([C@@H]2C(=O)N[C@@H]2N)cc1

Positions:
N1 2.93 -1.70 4.20
C2 2.23 -1.25 3.36
C3 1.42 -0.66 2.30
C4 2.07 0.06 1.46
C5 1.28 0.73 0.43
C6 -0.14 0.44 0.36
C7 -1.01 1.01 -0.84
C8 -2.33 0.38 -0.92
O9 -3.31 0.38 -0.44
N10 -1.97 0.07 -2.23
C11 -0.65 0.73 -2.18
N12 0.55 -0.21 -2.47
C13 -0.68 -0.41 1.24
C14 0.10 -0.95 2.20
H15 3.04 0.39 1.49
H16 1.68 1.29 -0.27
H17 -1.00 2.05 -0.61
H18 -2.57 -0.22 -3.11
H19 -0.55 1.51 -2.96
H20 0.46 -0.99 -1.85
H21 0.66 -0.34 -3.42
H22 -1.79 -0.65 1.15
H23 -0.41 -1.64 3.06

Displacements:
N1 0.01 0.07 0.02
C2 -0.03 0.04 0.00
C3 -0.03 0.04 -0.03
C4 0.05 -0.11 0.05
C5 0.04 0.00 0.01
C6 -0.01 0.01 0.02
C7 -0.05 -0.05 -0.09
C8 0.01 -0.07 0.10
O9 0.06 0.04 -0.04
N10 0.01 0.00 0.05
C11 -0.02 0.06 0.05
N12 0.05 -0.04 -0.04
C13 0.01 0.03 -0.03
C14 0.01 0.05 -0.07
H15 -0.04 0.00 0.02
H16 0.00 -0.11 0.04
H17 0.02 -0.09 0.00
H18 -0.02 0.02 -0.06
H19 -0.01 -0.03 -0.08
H20 0.01 0.02 0.03
H21 0.05 0.08 -0.01
H22 -0.04 0.01 -0.07
H23 -0.06 0.03 0.07

Forces:
N1 -1.80 1.17 -2.12
C2 1.33 -1.28 2.20
C3 0.24 -3.80 4.74
C4 -1.14 5.55 -6.56
C5 -3.06 -4.12 3.97
C6 3.21 2.47 -3.59
C7 3.55 1.69 7.37
C8 8.01 0.94 -7.80
O9 -10.26 -0.54 6.39
N10 -1.65 -1.80 -4.25
C11 1.65 -3.43 -5.16
N12 -1.93 3.15 3.14
C13 -3.69 -1.47 0.56
C14 -2.72 -2.91 3.98
H15 2.24 0.00 0.48
H16 1.96 2.52 -2.92
H17 -0.58 0.86 -0.01
H18 1.60 0.74 2.63
H19 -0.19 -0.05 0.98
H20 0.17 -0.71 -0.45
H21 0.02 -0.84 -1.65
H22 1.65 0.19 0.39
H23 1.38 1.68 -2.31

Work:
N1 -0.01
C2 0.05
C3 0.15
C4 0.50
C5 0.04
C6 0.04
C7 0.46
C8 0.38
O9 0.45
N10 0.11
C11 0.25
N12 0.17
C13 0.05
C14 0.23
H15 0.04
H16 0.20
H17 0.04
H18 0.09
H19 0.04
H20 0.01
H21 0.02
H22 0.05
H23 0.10

Sum of the work: 3.45 eV. Energy above the relaxed shape: 3.40 eV